**Isomers of C5H8FN, calculated (isolated molecules, 298.15 K, machine-learned potential, ±0.7 kJ/mol)**

| isomer | ΔH relative to the lowest isomer listed (kJ/mol) |
| --- | --- |
| C=CC/C=N/CF | 0.0 |
| C=CC/C=N\CF | 19.6 |